**Conformers (computed, gas phase, atoms numbered as in the SMILES, hydrogens last, ±0.4 kJ/mol)**

CO[C@H]1C[C@@H](OC(F)(F)F)CO1:

conformer	shape	ΔE (kJ/mol)
1	C1-O2-C3-C4 -180°; C4-C5-O6-C7 -158°; C5-O6-C7-F8 -175°	0.00
2	C1-O2-C3-C4 180°; C4-C5-O6-C7 -92°; C5-O6-C7-F8 -65°	0.08
3	C1-O2-C3-C4 -61°; C4-C5-O6-C7 -152°; C5-O6-C7-F8 64°	13.07

CO[C@H]1C[C@H](OC)C1(NN)OCC(F)(F)F:

conformer	shape	ΔE (kJ/mol)
1	C1-O2-C3-C4 71°; C4-C5-O6-C7 177°; C5-C8-N9-N10 -86°; C8-N9-N10-H28 92°; C5-C8-O11-C12 -165°	0.00
2	C1-O2-C3-C4 177°; C4-C5-O6-C7 71°; C5-C8-N9-N10 178°; C8-N9-N10-H28 -28°; C5-C8-O11-C12 -61°	0.21
3	C1-O2-C3-C4 72°; C4-C5-O6-C7 81°; C5-C8-N9-N10 -85°; C8-N9-N10-H28 93°; C5-C8-O11-C12 -165°	9.38
4	C1-O2-C3-C4 171°; C4-C5-O6-C7 81°; C5-C8-N9-N10 -82°; C8-N9-N10-H28 -92°; C5-C8-O11-C12 49°	11.77
5	C1-O2-C3-C4 177°; C4-C5-O6-C7 71°; C5-C8-N9-N10 78°; C8-N9-N10-H28 -80°; C5-C8-O11-C12 -49°; hydrogen bond N10-H···O6 2.17 Å	17.54

CO[C@@H]1C[C@H](OC)[C@]1(NN)OCC(F)(F)F:

conformer	shape	ΔE (kJ/mol)
1	C1-O2-C3-C4 -178°; C4-C5-O6-C7 178°; C5-C8-N9-N10 -79°; C8-N9-N10-H28 -33°; C5-C8-O11-C12 -48°	0.00
2	C1-O2-C3-C4 -167°; C4-C5-O6-C7 -29°; C5-C8-N9-N10 -55°; C8-N9-N10-H28 29°; C5-C8-O11-C12 -170°	3.56
3	C1-O2-C3-C4 -160°; C4-C5-O6-C7 -172°; C5-C8-N9-N10 49°; C8-N9-N10-H28 150°; C5-C8-O11-C12 -166°	7.17
4	C1-O2-C3-C4 -176°; C4-C5-O6-C7 -36°; C5-C8-N9-N10 169°; C8-N9-N10-H28 -160°; C5-C8-O11-C12 67°	10.20
5	C1-O2-C3-C4 178°; C4-C5-O6-C7 -179°; C5-C8-N9-N10 64°; C8-N9-N10-H28 -148°; C5-C8-O11-C12 -49°	14.14

CO[C@@H]1C[C@H](OC)[C@@]1(NN)OCC(F)(F)F:

conformer	shape	ΔE (kJ/mol)
1	C1-O2-C3-C4 -176°; C4-C5-O6-C7 163°; C5-C8-N9-N10 56°; C8-N9-N10-H28 -42°; C5-C8-O11-C12 171°; hydrogen bond N10-H···O6 2.17 Å	0.00
2	C1-O2-C3-C4 -71°; C4-C5-O6-C7 73°; C5-C8-N9-N10 -159°; C8-N9-N10-H28 37°; C5-C8-O11-C12 -69°; hydrogen bond N10-H···O2 2.07 Å	0.67
3	C1-O2-C3-C4 -163°; C4-C5-O6-C7 73°; C5-C8-N9-N10 -152°; C8-N9-N10-H28 41°; C5-C8-O11-C12 -69°; hydrogen bond N10-H···O2 2.14 Å	2.26
4	C1-O2-C3-C4 -78°; C4-C5-O6-C7 174°; C5-C8-N9-N10 -54°; C8-N9-N10-H28 71°; C5-C8-O11-C12 -74°; hydrogen bond N10-H···O6 2.26 Å; hydrogen bond N10-H···O2 2.22 Å	11.80

CO[C@H]1C[C@H](OCC(C)C)CC[C@H]2CC[C@H]21:

conformer	shape	ΔE (kJ/mol)
1	C1-O2-C3-C4 68°; C4-C5-O6-C7 151°; C5-O6-C7-C8 176°; O6-C7-C8-C9 -177°	0.00
2	C1-O2-C3-C4 68°; C4-C5-O6-C7 151°; C5-O6-C7-C8 175°; O6-C7-C8-C9 60°	1.01
3	C1-O2-C3-C4 70°; C4-C5-O6-C7 86°; C5-O6-C7-C8 -176°; O6-C7-C8-C9 63°	2.65
4	C1-O2-C3-C4 70°; C4-C5-O6-C7 150°; C5-O6-C7-C8 177°; O6-C7-C8-C9 60°	3.49
5	C1-O2-C3-C4 81°; C4-C5-O6-C7 81°; C5-O6-C7-C8 -179°; O6-C7-C8-C9 -175°	7.20

CO[C@H]1C[C@H](OCC(C)C)CC[C@@H]2CC[C@H]21:

conformer	shape	ΔE (kJ/mol)
1	C1-O2-C3-C4 79°; C4-C5-O6-C7 156°; C5-O6-C7-C8 173°; O6-C7-C8-C9 -63°	0.00
2	C1-O2-C3-C4 76°; C4-C5-O6-C7 82°; C5-O6-C7-C8 -178°; O6-C7-C8-C9 -175°	1.10
3	C1-O2-C3-C4 77°; C4-C5-O6-C7 84°; C5-O6-C7-C8 -179°; O6-C7-C8-C9 -59°	1.31
4	C1-O2-C3-C4 79°; C4-C5-O6-C7 85°; C5-O6-C7-C8 -176°; O6-C7-C8-C9 -61°	2.33
5	C1-O2-C3-C4 77°; C4-C5-O6-C7 153°; C5-O6-C7-C8 -84°; O6-C7-C8-C9 176°	2.77